**Enthalpies of homolysis (calculated, gas phase, 298.15 K, from a machine-learned potential, ±1.9 kJ/mol)**

**CC(S)Br**

bond	radicals formed	enthalpy of homolysis (kJ/mol)
C-H	[CH2]C(S)Br + [H]	420
C-H	C[C](S)Br + [H]	388
S-H	CC([S])Br + [H]	366
C-C	[CH3] + S[CH]Br	354
C-S	C[CH]Br + [SH]	300
C-Br	C[CH]S + [Br]	265

**CNC(=O)C(N)C#N**

bond	radicals formed	enthalpy of homolysis (kJ/mol)
N-H	C[N]C(=O)C(N)C#N + [H]	455
N-H	CNC(=O)C([NH])C#N + [H]	428
C-N	C[NH] + N#CC(N)[C]=O	420
C-C	CNC(=O)[CH]N + [C]#N	416
C-N	[CH3] + N#CC(N)C([NH])=O	409
C-H	[CH2]NC(=O)C(N)C#N + [H]	393
C-H	CNC(=O)[C](N)C#N + [H]	326
C-N	CNC(=O)[CH]C#N + [NH2]	315
C-C	CN[C]=O + N#C[CH]N	293

**COC(=O)NCS**

bond	radicals formed	enthalpy of homolysis (kJ/mol)
N-H	COC(=O)[N]CS + [H]	452
C-N	CO[C]=O + [NH]CS	426
C-O	C[O] + O=[C]NCS	421
C-H	[CH2]OC(=O)NCS + [H]	416
C-H	COC(=O)N[CH]S + [H]	387
C-N	COC([NH])=O + [CH2]S	380
C-O	[CH3] + [O]C(=O)NCS	372
S-H	COC(=O)NC[S] + [H]	370
C-S	[CH2]NC(=O)OC + [SH]	291

**C=COCC=CSC**

bond	radicals formed	enthalpy of homolysis (kJ/mol)
C-H	[CH]=COCC=CSC + [H]	473
C-H	C=[C]OCC=CSC + [H]	463
C-H	C=COC[C]=CSC + [H]	459
C-H	C=COCC=[C]SC + [H]	433
C-O	[CH]=C + CSC=CC[O]	423
C-C	[CH2]OC=C + [CH]=CSC	418
C-H	[CH2]SC=CCOC=C + [H]	395
C-S	[CH]=CCOC=C + C[S]	359
C-H	C=CO[CH]C=CSC + [H]	338
C-S	C=COCC=C[S] + [CH3]	282
C-O	C=C[O] + [CH2]C=CSC	200